Bonds broken and formed, calculated (gas phase, 298.15 K, bond dissociation enthalpies in kJ/mol, ±3 kJ/mol):

CC(=O)Nc1cccc(NC(=O)CCl)c1 + hydrogen fluoride (F) -> O=C(CCl)Nc1cccc(F)c1 + acetamide (CC(N)=O): ΔH 36.5 kJ/mol
  broken: C-N in CC(=O)Nc1cccc(NC(=O)CCl)c1 462.4, F-H in hydrogen fluoride (F) 570.3
  formed: C-F in O=C(CCl)Nc1cccc(F)c1 529.3, N-H in acetamide (CC(N)=O) 466.9